## Electron affinities of radicals, calculated (isolated molecules, 298.15 K, machine-learned potential, ±0.5 kcal/mol)

radical	anion	electron affinity (kcal/mol)
NCCOC(=O)[C](O)O	NCCOC(=O)[C-](O)O	26.2
CCCO[CH]C(C)=O	CCCO[CH-]C(C)=O	32.7
[CH2]C(=O)COCCC	[CH2-]C(=O)COCCC	44.5
C#CCOC(=O)[CH]Cl	C#CCOC(=O)[CH-]Cl	48.3
NCCOC(=O)C([O])O	NCCOC(=O)C([O-])O	70.5
[C]#CCOC(=O)CCl	[C-]#CCOC(=O)CCl	81.1